# Computed geometry (gas phase, Å, at the energy minimum)

23
C7H12O3S
C 0.72 -0.43 -0.75
H -1.04 1.87 0.18
H -1.90 3.29 -0.47
C 0.84 -0.76 2.59
H -0.02 -0.13 2.36
H 0.62 -1.33 3.49
O 0.07 2.17 -2.35
C 1.53 -0.92 0.21
H 0.24 -2.28 1.19
H -0.97 -0.40 -2.91
C 1.13 -1.70 1.42
H -2.77 1.74 -0.25
H 1.95 -2.37 1.67
O 2.87 -0.73 0.17
O -1.40 -0.98 0.18
H -2.48 -0.30 -1.96
H 3.08 -0.17 -0.59
C -0.73 -0.55 -0.75
C -1.42 -0.03 -1.99
C -1.82 2.21 -0.50
H 1.16 0.13 -1.57
S -1.35 1.78 -2.18
H 1.70 -0.12 2.80
SMILES: CC/C(O)=C\C(=O)C[S@@](C)=O

20
C6H9NO4
H -1.27 2.22 -1.73
H 1.57 -2.93 0.83
H -0.03 -0.95 -2.38
C -1.67 2.07 0.39
H -2.57 1.14 -1.34
O -0.67 -0.19 -2.38
C 1.86 -1.90 0.67
C 0.97 -1.31 -0.43
H 2.89 -1.81 0.36
H -2.38 2.89 0.40
O 0.83 -1.57 2.71
N 1.71 -1.18 1.96
C -0.66 0.31 -1.16
C 0.12 -0.20 -0.16
C -1.59 1.47 -1.01
O 2.45 -0.23 2.16
H -0.70 2.46 0.71
H -1.99 1.33 1.12
H 0.08 0.25 0.82
O 1.05 -1.88 -1.52
SMILES: CC/C(O)=C/C(=O)C[N+](=O)[O-]

30
C9H18O2Si
C -1.38 0.94 -0.46
Si 1.17 -0.35 1.74
H 2.20 -1.08 -0.38
C 2.53 -1.02 0.65
C 0.60 1.32 1.04
H -1.93 0.87 0.47
O 0.82 1.18 -1.32
O -3.39 0.58 -1.64
H 2.15 -0.99 3.92
H -2.29 1.23 -3.66
C 1.79 -0.06 3.47
H -0.18 -0.82 -2.83
C -0.27 -1.53 1.77
H 0.04 -2.50 2.18
H 2.62 0.65 3.48
C -1.01 -0.50 -3.46
H -1.08 -1.15 2.40
H -0.14 1.75 1.71
H -1.81 -1.23 -3.40
C 0.07 1.17 -0.35
H 2.83 -2.02 0.98
H 3.41 -0.37 0.68
C -2.05 0.82 -1.62
H 1.01 0.34 4.12
H -0.67 1.58 -3.03
C -1.50 0.88 -3.01
H -0.67 -1.71 0.77
H 1.48 1.97 1.01
H -3.71 0.49 -0.74
H -0.65 -0.45 -4.49
SMILES: CC/C(O)=C\C(=O)C[Si](C)(C)C